Bond dissociation enthalpy by substituent, computed (isolated molecules, 298.15 K, ±2 kJ/mol)

substituent: molecule; product; bond dissociation enthalpy (kJ/mol)
methoxy: COCc1cccc(OO)c1; CO[CH]c1cccc(OO)c1 + [H]; 347.6
carboxy: O=C(O)Cc1cccc(OO)c1; O=C(O)[CH]c1cccc(OO)c1 + [H]; 351.3
methoxycarbonyl: COC(=O)Cc1cccc(OO)c1; COC(=O)[CH]c1cccc(OO)c1 + [H]; 353.2
acetyl: CC(=O)Cc1cccc(OO)c1; CC(=O)[CH]c1cccc(OO)c1 + [H]; 354.2
cyclopropyl: OOc1cccc(CC2CC2)c1; OOc1cccc([CH]C2CC2)c1 + [H]; 359.3
bromo: OOc1cccc(CBr)c1; OOc1cccc([CH]Br)c1 + [H]; 369.3
H: Cc1cccc(OO)c1; [CH2]c1cccc(OO)c1 + [H]; 374.6
methylsulfonyl: CS(=O)(=O)Cc1cccc(OO)c1; CS(=O)(=O)[CH]c1cccc(OO)c1 + [H]; 385.5